## Vibrations, computed (isolated molecules, harmonic)

### NC(=O)[C@@H]1C=CCC[C@H]1C1CC1, C10H15NO

Vibrational wavenumbers, cm⁻¹: 43, 68, 77, 136, 159, 189, 261, 277, 293, 348, 388, 432, 451, 538, 558, 581, 620, 714, 725, 772, 784, 834, 847, 858, 896, 926, 948, 962, 987, 994, 1005, 1048, 1060, 1076, 1077, 1104, 1121, 1142, 1159, 1170, 1204, 1227, 1236, 1259, 1282, 1322, 1327, 1350, 1365, 1378, 1385, 1433, 1446, 1474, 1482, 1498, 1518, 1615, 1695, 1755, 3020, 3032, 3050, 3055, 3064, 3086, 3138, 3143, 3146, 3157, 3167, 3225, 3238, 3598, 3738
Zero-point energy: 148.3 kcal/mol
Entropy at 298.15 K (vibrations below 60 cm^-1 counted as 60): 443.2 J/(mol K)
Rotational constants (GHz): 1.284, 0.797, 0.604

### NC(=O)[C@@H]1C=CCC[C@@H]1CO, C8H13NO2

Vibrational wavenumbers, cm⁻¹: 64, 100, 152, 191, 208, 228, 255, 323, 353, 396, 437, 447, 520, 549, 560, 634, 648, 705, 745, 763, 814, 889, 909, 942, 965, 1000, 1017, 1069, 1079, 1099, 1108, 1114, 1141, 1173, 1220, 1237, 1270, 1304, 1322, 1326, 1368, 1379, 1390, 1397, 1415, 1431, 1455, 1483, 1500, 1511, 1616, 1696, 1736, 3005, 3021, 3023, 3034, 3064, 3073, 3078, 3085, 3149, 3170, 3595, 3711, 3735
Zero-point energy: 130.7 kcal/mol
Entropy at 298.15 K (vibrations below 60 cm^-1 counted as 60): 415.6 J/(mol K)
Rotational constants (GHz): 1.523, 1.027, 0.751

### NC(=O)[C@@H]1C=CCC[C@H]1CO, C8H13NO2

Vibrational wavenumbers, cm⁻¹: 48, 71, 123, 179, 217, 247, 260, 288, 320, 397, 402, 426, 506, 559, 585, 599, 617, 691, 729, 773, 869, 883, 895, 948, 977, 1000, 1025, 1051, 1094, 1106, 1110, 1115, 1122, 1189, 1207, 1240, 1266, 1295, 1303, 1316, 1378, 1383, 1387, 1391, 1407, 1431, 1460, 1484, 1496, 1510, 1622, 1700, 1740, 2987, 3014, 3021, 3026, 3037, 3069, 3076, 3084, 3148, 3171, 3600, 3733, 3740
Zero-point energy: 130.3 kcal/mol
Entropy at 298.15 K (vibrations below 60 cm^-1 counted as 60): 423.1 J/(mol K)
Rotational constants (GHz): 1.505, 1.008, 0.673

### NC(=O)[C@@H]1C=CCC[C@@H]1O, C7H11NO2

Vibrational wavenumbers, cm⁻¹: 40, 111, 187, 201, 208, 256, 334, 353, 378, 428, 555, 572, 602, 635, 657, 681, 720, 784, 861, 879, 931, 955, 977, 1000, 1032, 1061, 1090, 1091, 1130, 1190, 1227, 1240, 1280, 1298, 1307, 1371, 1384, 1391, 1410, 1433, 1459, 1475, 1491, 1630, 1700, 1747, 2992, 3005, 3042, 3044, 3079, 3102, 3150, 3172, 3609, 3718, 3749
Zero-point energy: 112.1 kcal/mol
Entropy at 298.15 K (vibrations below 60 cm^-1 counted as 60): 396.5 J/(mol K)
Rotational constants (GHz): 2.422, 1.070, 0.866

### NC(=O)[C@@H]1C=CCC[C@H]1O, C7H11NO2

Vibrational wavenumbers, cm⁻¹: 57, 85, 193, 212, 257, 325, 346, 392, 415, 426, 484, 554, 574, 593, 604, 694, 728, 766, 864, 887, 923, 983, 998, 1019, 1055, 1098, 1105, 1111, 1134, 1180, 1221, 1254, 1282, 1305, 1324, 1358, 1376, 1385, 1398, 1428, 1471, 1485, 1501, 1622, 1698, 1737, 2949, 3025, 3040, 3047, 3076, 3106, 3144, 3170, 3600, 3704, 3738
Zero-point energy: 112.2 kcal/mol
Entropy at 298.15 K (vibrations below 60 cm^-1 counted as 60): 395.2 J/(mol K)
Rotational constants (GHz): 2.060, 1.179, 0.812

### NC(=O)[C@@H]1C=CCC[C@@H]1c1cccs1, C11H13NOS

Vibrational wavenumbers, cm⁻¹: 44, 60, 71, 93, 126, 179, 216, 251, 270, 334, 365, 416, 438, 443, 519, 529, 572, 584, 607, 636, 707, 712, 721, 757, 768, 806, 840, 850, 870, 890, 919, 926, 984, 996, 1012, 1051, 1065, 1082, 1093, 1110, 1116, 1150, 1176, 1228, 1254, 1272, 1282, 1318, 1324, 1339, 1378, 1387, 1411, 1413, 1426, 1482, 1485, 1499, 1580, 1634, 1708, 1766, 3014, 3016, 3034, 3051, 3069, 3105, 3156, 3178, 3214, 3227, 3255, 3576, 3705
Zero-point energy: 138.9 kcal/mol
Entropy at 298.15 K (vibrations below 60 cm^-1 counted as 60): 470.1 J/(mol K)
Rotational constants (GHz): 1.086, 0.479, 0.425